A relaxed molecule: calculated positions (Å); atoms in no particular order

Positions:
H1 -2.226 0.634 -0.100
C2 -1.633 -0.029 0.525
H3 -1.107 -1.965 2.267
H4 2.058 0.567 1.355
H5 -0.715 1.578 -3.409
H6 0.800 2.841 -0.309
H7 0.714 -2.065 0.510
B8 -2.458 -0.722 1.662
C9 1.350 2.162 -0.961
H10 1.834 -0.137 -3.179
H11 1.043 -1.848 2.983
C12 0.856 -0.948 2.413
C13 1.400 -0.585 -2.284
H14 1.600 2.706 -1.874
H15 -1.751 0.337 -2.701
C16 1.914 -0.499 1.448
C17 0.622 -1.065 0.922
H18 2.219 -0.929 -1.652
O19 -2.027 -1.758 2.438
H20 -4.179 -0.769 2.538
O21 -3.734 -0.276 1.845
H22 0.824 -1.459 -2.594
H23 0.308 -0.181 2.938
C24 -0.337 -0.183 0.175
H25 2.285 1.902 -0.468
H26 2.810 -1.094 1.357
C27 -1.096 1.176 -2.468
Si28 0.327 0.651 -1.379
H29 -1.700 1.955 -2.001

Bonds of each atom but hydrogen, with their lengths:
C2: H1 1.087, B8 1.566, C24 1.351
B8: C2 1.566, O19 1.364, O21 1.364
C9: H6 1.090, H14 1.092, H25 1.089, Si28 1.872
C12: H11 1.082, C16 1.501, C17 1.514, H23 1.079
C13: H10 1.091, H18 1.090, H22 1.092, Si28 1.870
C16: H4 1.080, C12 1.501, C17 1.505, H26 1.079
C17: H7 1.085, C12 1.514, C16 1.505, C24 1.502
O19: H3 0.958, B8 1.364
O21: B8 1.364, H20 0.960
C24: C2 1.351, C17 1.502, Si28 1.885
C27: H5 1.092, H15 1.090, Si28 1.867, H29 1.091
Si28: C9 1.872, C13 1.870, C24 1.885, C27 1.867

Double bond: C2=C24

SMILES: C[Si](C)(C)/C(=C/B(O)O)C1CC1

Atoms in the order of the SMILES: C27, Si28, C13, C9, C24, C2, B8, O21, O19, C17, C12, C16